# Electron affinities of radicals, computed (isolated molecules, 298.15 K, from a machine-learned potential, ±0.5 kcal/mol)

| radical | anion | electron affinity (kcal/mol) |
| --- | --- | --- |
| [O]C(=O)CC(CO)CO | O=C([O-])CC(CO)CO | 90.7 |
| O=C(O)[CH]C(CO)CO | O=C(O)[CH-]C(CO)CO | 55.3 |